**Calculated tautomeric equilibria (gas phase, 298.15 K, from a machine-learned potential, ±3 kJ/mol)**

tautomer A	tautomer B	ΔH (A to B) (kJ/mol)	ΔG (A to B) (kJ/mol)	B at equilibrium (%)
CC(C)(C)CNC(=O)c1ccccc1	CC(C)(C)CN=C(O)c1ccccc1	55	55	<1